Conformers (calculated, isolated molecules, atoms numbered as in the SMILES, hydrogens last, ±0.1 kcal/mol)

C=C(/C=C\CC)CF:

conformer: shape | ΔE (kcal/mol)
- 1: C1-C2-C3-C4 -48°; C3-C4-C5-C6 110°; C1-C2-C7-F8 -4° | 0.00
- 2: C1-C2-C3-C4 45°; C3-C4-C5-C6 134°; C1-C2-C7-F8 4° | 0.02
- 3: C1-C2-C3-C4 -42°; C3-C4-C5-C6 -135°; C1-C2-C7-F8 124° | 0.21
- 4: C1-C2-C3-C4 -177°; C3-C4-C5-C6 -103°; C1-C2-C7-F8 -7° | 0.35

CS(=O)(=O)N1CCO[C@@H](Cl)C1:

- 1: C1-S2-N5-C6 -88°; S2 on N5 equatorial; Cl10 on C9 axial | 0.00
- 2: C1-S2-N5-C6 70°; S2 on N5 equatorial; Cl10 on C9 axial | 0.22
- 3: C1-S2-N5-C6 -72°; S2 on N5 equatorial; Cl10 on C9 equatorial | 1.41
- 4: C1-S2-N5-C6 84°; S2 on N5 axial; Cl10 on C9 axial | 1.72
- 5: C1-S2-N5-C6 -77° | 3.49

C/C(=C/c1ccc(C#N)cc1)OC(F)(F)F:

- 1: C2-C3-C4-C5 -167°; C1-C2-O12-C13 -47°; C2-O12-C13-F14 76° | 0.00
- 2: C2-C3-C4-C5 -8°; C1-C2-O12-C13 43°; C2-O12-C13-F14 166° | 0.02
- 3: C2-C3-C4-C5 25°; C1-C2-O12-C13 -88°; C2-O12-C13-F14 64° | 0.43

COC(=O)[C@@H]1CCC[C@H]1O:

- 1: C1-O2-C3-O4 1°; O2-C3-C5-C6 -45°; C8-C9-O10-H22 179°; hydrogen bond O10-H···O4 2.26 Å | 0.00
- 2: C1-O2-C3-O4 -1°; O2-C3-C5-C6 -78°; C8-C9-O10-H22 -59° | 1.73
- 3: C1-O2-C3-O4 -1°; O2-C3-C5-C6 -90°; C8-C9-O10-H22 -177° | 1.84
- 4: C1-O2-C3-O4 -1°; O2-C3-C5-C6 -80°; C8-C9-O10-H22 -175° | 1.89